Conformers (computed, isolated molecules, atoms numbered as in the SMILES, hydrogens last, ±0.4 kJ/mol)

CO[C@@H](C)C[C@H]1CNCC[C@H]1P(C)C:

conformer: shape | relative energy (kJ/mol)
1: C1-O2-C3-C4 70°; O2-C3-C5-C6 -76°; C3-C5-C6-C7 54°; C10-C11-P12-C13 -74°; C5 on C6 axial; P12 on C11 equatorial | 0.0
2: C1-O2-C3-C4 74°; O2-C3-C5-C6 52°; C3-C5-C6-C7 51°; C10-C11-P12-C13 31°; C5 on C6 axial; P12 on C11 equatorial | 2.8
3: C1-O2-C3-C4 68°; O2-C3-C5-C6 159°; C3-C5-C6-C7 141°; C10-C11-P12-C13 40°; C5 on C6 axial; P12 on C11 equatorial | 5.7
4: C1-O2-C3-C4 -64°; O2-C3-C5-C6 155°; C3-C5-C6-C7 143°; C10-C11-P12-C13 39°; C5 on C6 axial; P12 on C11 equatorial | 14.4
5: C1-O2-C3-C4 68°; O2-C3-C5-C6 139°; C3-C5-C6-C7 59°; C10-C11-P12-C13 161°; C5 on C6 axial; P12 on C11 equatorial | 20.3

CO[C@@H](C)Cc1cccc(OC(F)(F)F)c1C(F)(F)F:

1: C1-O2-C3-C4 83°; O2-C3-C5-C6 70°; C3-C5-C6-C7 -82°; C9-C10-O11-C12 -85°; C10-O11-C12-F13 -173° | 0.0
2: C1-O2-C3-C4 78°; O2-C3-C5-C6 65°; C3-C5-C6-C7 -97°; C9-C10-O11-C12 64°; C10-O11-C12-F13 166° | 0.8
3: C1-O2-C3-C4 81°; O2-C3-C5-C6 66°; C3-C5-C6-C7 -99°; C9-C10-O11-C12 -4°; C10-O11-C12-F13 -179° | 3.4
4: C1-O2-C3-C4 157°; O2-C3-C5-C6 174°; C3-C5-C6-C7 87°; C9-C10-O11-C12 84°; C10-O11-C12-F13 52° | 5.3
5: C1-O2-C3-C4 158°; O2-C3-C5-C6 174°; C3-C5-C6-C7 87°; C9-C10-O11-C12 -83°; C10-O11-C12-F13 69° | 5.4